Calculated positions (Å) and forces (eV/Å, ±0.009), distorted molecules. Atoms in the order of the SMILES, hydrogens last

CC(=O)[C@H]1C=C1c1ccncc1

Energy above the relaxed shape: 0.569 eV

atom x y z Fx Fy Fz
C1 -0.339 0.278 2.804 -0.021 0.019 0.001
C2 -1.036 1.367 2.026 0.004 -0.015 0.025
O3 -2.099 1.831 2.384 -0.006 0.009 -0.004
C4 -0.383 1.861 0.777 0.041 0.099 0.056
C5 1.119 1.785 0.602 3.554 1.856 1.207
C6 0.435 0.917 -0.071 0.179 -0.111 -0.108
C7 0.307 -0.195 -0.981 -0.017 0.021 0.014
C8 1.425 -0.788 -1.571 0.001 -0.007 0.011
C9 1.231 -1.861 -2.428 -0.011 0.001 -0.014
N10 0.030 -2.368 -2.729 0.013 0.011 0.011
C11 -1.030 -1.791 -2.160 -0.025 -0.007 0.012
C12 -0.948 -0.713 -1.286 0.007 -0.003 -0.019
H13 -0.181 -0.599 2.175 0.006 -0.015 -0.006
H14 -0.946 0.014 3.664 0.001 -0.002 -0.001
H15 0.644 0.616 3.131 0.012 0.001 -0.003
H16 -0.941 2.663 0.301 -0.007 -0.004 0.004
H17 2.235 2.326 0.947 -3.741 -1.853 -1.187
H18 2.419 -0.421 -1.363 0.004 0.004 0.001
H19 2.079 -2.340 -2.899 0.004 -0.002 0.001
H20 -1.994 -2.214 -2.413 0.008 0.006 -0.004
H21 -1.840 -0.280 -0.854 -0.003 -0.007 0.004

C=C[C@H](OC/C=C\C=O)C1CCC1

Energy above the relaxed shape: 9.819 eV

atom x y z Fx Fy Fz
C1 -0.158 2.907 0.209 0.218 -1.165 -3.566
C2 -0.455 1.593 0.540 -9.015 12.569 3.013
C3 0.226 0.512 0.369 -3.859 -7.071 9.624
O4 -0.541 -0.515 0.036 -4.248 -3.514 -6.265
C5 -0.894 -0.339 -1.515 2.579 -1.456 -0.066
C6 -1.691 -1.590 -2.023 0.959 2.394 0.287
C7 -2.091 -1.892 -3.257 11.394 12.102 2.517
C8 -1.617 -0.914 -4.326 -1.537 3.281 -2.732
O9 -1.051 0.222 -4.226 -1.072 -3.936 0.702
C10 0.523 -0.078 1.858 10.600 3.711 -5.979
C11 1.642 -1.279 1.860 -5.312 1.605 1.345
C12 2.188 -0.679 3.006 5.823 5.510 3.795
C13 1.569 0.900 2.631 -2.755 -6.713 2.445
H14 0.616 2.912 -0.636 -0.290 0.359 1.549
H15 -0.831 3.825 0.016 0.793 -1.825 1.446
H16 -1.687 1.662 1.220 3.881 -1.096 -1.885
H17 0.947 0.524 -0.166 9.690 0.774 -6.176
H18 0.167 -0.290 -2.073 -2.178 -0.228 1.248
H19 -1.324 0.662 -1.739 -0.218 -0.890 0.474
H20 -1.995 -2.217 -1.274 -0.757 -1.363 2.106
H21 -2.702 -2.450 -3.519 -9.591 -9.843 -3.930
H22 -2.124 -1.027 -5.444 1.282 -0.567 2.445
H23 -0.213 -0.287 2.392 -6.749 -1.625 4.107
H24 1.223 -2.207 1.990 -1.072 -2.287 0.370
H25 2.210 -1.331 1.061 2.777 0.366 -3.983
H26 3.429 -0.578 3.169 -3.068 -0.640 -0.685
H27 1.856 -0.867 4.004 -0.676 -0.803 0.257
H28 1.278 1.531 3.430 -0.825 0.164 0.969
H29 2.271 1.386 2.156 3.228 2.185 -3.433